## Enthalpies of homolysis, computed (gas phase, 298.15 K, ±2 kJ/mol)

### C=CC=C(C=O)CC

bond	radicals formed	enthalpy of homolysis (kJ/mol)
C-C	[CH2]C(C=O)=CC=C + methyl radical, [CH3]	308
C-H	C=CC=C([CH]C)C=O + hydrogen atom, [H]	353
C-H	C=CC=C([C]=O)CC + hydrogen atom, [H]	381
C-H	C=[C]C=C(C=O)CC + hydrogen atom, [H]	404
C-C	C=CC=[C]CC + formyl radical, [CH]=O	405
C-H	[CH2]CC(C=O)=CC=C + hydrogen atom, [H]	428
C-H	C=C[C]=C(C=O)CC + hydrogen atom, [H]	430
C-C	C=CC=[C]C=O + ethyl radical, [CH2]C	435
C-H	[CH]=CC=C(C=O)CC + hydrogen atom, [H]	468
C-C	vinyl radical, [CH]=C + [CH]=C(C=O)CC	492

### C=CC=C(C=O)CC#N

bond	radicals formed	enthalpy of homolysis (kJ/mol)
C-H	C=CC=C([CH]C#N)C=O + hydrogen atom, [H]	341
C-H	C=CC=C([C]=O)CC#N + hydrogen atom, [H]	379
C-C	C=CC=[C]C=O + [CH2]C#N	402
C-C	C=CC=[C]CC#N + formyl radical, [CH]=O	409
C-H	C=[C]C=C(C=O)CC#N + hydrogen atom, [H]	410
C-H	C=C[C]=C(C=O)CC#N + hydrogen atom, [H]	427
C-C	[CH2]C(C=O)=CC=C + [C]#N	430
C-H	[CH]=CC=C(C=O)CC#N + hydrogen atom, [H]	469
C-C	vinyl radical, [CH]=C + [CH]=C(C=O)CC#N	490

### C=CC=C(C=O)CC(C)=O

bond	radicals formed	enthalpy of homolysis (kJ/mol)
C-C	[CH2]C(C=O)=CC=C + acetyl radical, C[C]=O	284
C-H	C=CC=C([CH]C(C)=O)C=O + hydrogen atom, [H]	354
C-C	C=CC=C(C=O)C[C]=O + methyl radical, [CH3]	358
C-H	C=CC=C([C]=O)CC(C)=O + hydrogen atom, [H]	383
C-H	[CH2]C(=O)CC(C=O)=CC=C + hydrogen atom, [H]	401
C-H	C=[C]C=C(C=O)CC(C)=O + hydrogen atom, [H]	405
C-C	C=CC=[C]CC(C)=O + formyl radical, [CH]=O	411
C-C	C=CC=[C]C=O + [CH2]C(C)=O	416
C-H	C=C[C]=C(C=O)CC(C)=O + hydrogen atom, [H]	431
C-H	[CH]=CC=C(C=O)CC(C)=O + hydrogen atom, [H]	468
C-C	vinyl radical, [CH]=C + [CH]=C(C=O)CC(C)=O	495

### C=CC=C(C=O)CC=C

bond	radicals formed	enthalpy of homolysis (kJ/mol)
C-H	C=C[CH]C(C=O)=CC=C + hydrogen atom, [H]	329
C-C	[CH2]C(C=O)=CC=C + vinyl radical, [CH]=C	352
C-C	C=CC=[C]C=O + allyl radical, [CH2]C=C	375
C-H	C=CC=C([C]=O)CC=C + hydrogen atom, [H]	381
C-H	C=[C]C=C(C=O)CC=C + hydrogen atom, [H]	406
C-C	C=CC=[C]CC=C + formyl radical, [CH]=O	406
C-H	C=C[C]=C(C=O)CC=C + hydrogen atom, [H]	429
C-H	C=[C]CC(C=O)=CC=C + hydrogen atom, [H]	451
C-H	[CH]=CCC(C=O)=CC=C + hydrogen atom, [H]	465
C-H	[CH]=CC=C(C=O)CC=C + hydrogen atom, [H]	468
C-C	vinyl radical, [CH]=C + [CH]=C(C=O)CC=C	492

### C=CC=C(C=O)CCl

bond	radicals formed	enthalpy of homolysis (kJ/mol)
C-Cl	[CH2]C(C=O)=CC=C + chlorine atom, [Cl]	278
C-H	C=CC=C([CH]Cl)C=O + hydrogen atom, [H]	351
C-H	C=CC=C([C]=O)CCl + hydrogen atom, [H]	381
C-C	C=CC=[C]CCl + formyl radical, [CH]=O	401
C-H	C=[C]C=C(C=O)CCl + hydrogen atom, [H]	404
C-C	C=CC=[C]C=O + [CH2]Cl	424
C-H	C=C[C]=C(C=O)CCl + hydrogen atom, [H]	431
C-H	[CH]=CC=C(C=O)CCl + hydrogen atom, [H]	469
C-C	vinyl radical, [CH]=C + [CH]=C(C=O)CCl	493

### C=CC=C(C=O)CF

bond	radicals formed	enthalpy of homolysis (kJ/mol)
C-H	C=CC=C([CH]F)C=O + hydrogen atom, [H]	342
C-H	C=CC=C([C]=O)CF + hydrogen atom, [H]	377
C-F	[CH2]C(C=O)=CC=C + fluorine atom, [F]	391
C-C	C=CC=[C]CF + formyl radical, [CH]=O	406
C-H	C=[C]C=C(C=O)CF + hydrogen atom, [H]	407
C-H	C=C[C]=C(C=O)CF + hydrogen atom, [H]	427
C-C	C=CC=[C]C=O + [CH2]F	433
C-H	[CH]=CC=C(C=O)CF + hydrogen atom, [H]	468
C-C	vinyl radical, [CH]=C + [CH]=C(C=O)CF	488